**Enthalpies of isomers of C5H6O2 (calculated, gas phase, 298.15 K, ±0.014 eV)**

isomer: ΔH relative to the lowest isomer listed (eV)
C=C[C@@H]1COC1=O: 0.000
O=C[C@@H]1C[C@H]1C=O: 0.228
C=CC(=O)[C@@H]1CO1: 0.954
C=C(C=O)[C@@H]1CO1: 0.974
C#C[C@@H]1COCO1: 1.621